# Bonds broken and formed (computed, isolated molecules, 298.15 K, bond dissociation enthalpies in kcal/mol, ±0.5 kcal/mol)

C=Cc1nccc(F)n1 + Cl -> C=Cc1nc(F)cc(Cl)n1 + [H][H]; broken C-H in C=Cc1nccc(F)n1 107.9, Cl-H in Cl 103.0; formed C-Cl in C=Cc1nc(F)cc(Cl)n1 92.6, H-H in [H][H] 104.1; ΔH 210.9 - 196.7 = 14.2 kcal/mol

CC(=O)ON1CCC(Cl)CC1=O + C -> CCl + CC(=O)ON1CCCCC1=O; broken Cl-C in CC(=O)ON1CCC(Cl)CC1=O 84.7, C-H in C 104.7; formed Cl-C in CCl 83.6, C-H in CC(=O)ON1CCCCC1=O 99.6; ΔH 189.4 - 183.2 = 6.2 kcal/mol